**Reaction energies, computed (isolated molecules, 298.15 K, from a machine-learned potential, ±1 kcal/mol)**

reaction: type | heat of reaction (kcal/mol)
- CC(C)(C#CC12OCOC1CCC(C(F)(F)F)O2)C=O + NO (hydroxylamine) ⇌ CC(C)(C#CC12OCOC1CCC(C(F)(F)F)O2)C=NO + O (water): oxime formation | -11.5
- C[Si](C)(C)NC(=O)Nc1ccc(F)cc1 + ClCl (chlorine) ⇌ C[Si](C)(CCl)NC(=O)Nc1ccc(F)cc1 + Cl (hydrogen chloride): chlorination of a saturated carbon | -25.8